Computed electron affinities of radicals (isolated molecules, 298.15 K, ±0.6 kcal/mol):

{"radical": "O=C[CH]NC(=O)c1cccc(S)c1", "anion": "O=C[CH-]NC(=O)c1cccc(S)c1", "electron_affinity_kcal_per_mol": 48.8}
{"radical": "O=CC[N]C(=O)c1cccc(S)c1", "anion": "O=CC[N-]C(=O)c1cccc(S)c1", "electron_affinity_kcal_per_mol": 80.3}
{"radical": "O=CCNC(=O)c1cccc([S])c1", "anion": "O=CCNC(=O)c1cccc([S-])c1", "electron_affinity_kcal_per_mol": 62.8}
{"radical": "O=C[CH]NC(=O)c1cccc([N+](=O)[O-])c1", "anion": "O=C[CH-]NC(=O)c1cccc([N+](=O)[O-])c1", "electron_affinity_kcal_per_mol": 54.0}
{"radical": "O=CC[N]C(=O)c1cccc([N+](=O)[O-])c1", "anion": "O=CC[N-]C(=O)c1cccc([N+](=O)[O-])c1", "electron_affinity_kcal_per_mol": 86.7}